# Computed conformers (gas phase, atoms numbered as in the SMILES, hydrogens last, ±0.1 kcal/mol)

## CN(C)c1nc(P(C)C)cs1

conformer: shape, energy above the lowest (kcal/mol)
- 1: C1-N2-C4-N5 162°; N5-C6-P7-C8 51°, 0.00
- 2: C1-N2-C4-N5 162°; N5-C6-P7-C8 66°, 0.89

## C=CCC(CC(C)=O)(OC)OC

- 1: C1-C2-C3-C4 105°; C2-C3-C4-C5 51°; C3-C4-C5-C6 59°; C4-C5-C6-C7 98°; C3-C4-O9-C10 56°, 0.00
- 2: C1-C2-C3-C4 119°; C2-C3-C4-C5 -61°; C3-C4-C5-C6 -67°; C4-C5-C6-C7 -161°; C3-C4-O9-C10 58°, 0.22
- 3: C1-C2-C3-C4 121°; C2-C3-C4-C5 -67°; C3-C4-C5-C6 149°; C4-C5-C6-C7 -89°; C3-C4-O9-C10 179°, 0.32
- 4: C1-C2-C3-C4 133°; C2-C3-C4-C5 159°; C3-C4-C5-C6 54°; C4-C5-C6-C7 92°; C3-C4-O9-C10 57°, 1.51
- 5: C1-C2-C3-C4 -13°; C2-C3-C4-C5 -66°; C3-C4-C5-C6 154°; C4-C5-C6-C7 -85°; C3-C4-O9-C10 178°, 1.94